Computed electron affinities of radicals (isolated molecules, 298.15 K, from a machine-learned potential, ±0.5 kcal/mol):

radical: anion; electron affinity (kcal/mol)
[O]c1ccc2cccc(Br)c2c1: [O-]c1ccc2cccc(Br)c2c1; 61.0